**Bond dissociation enthalpies of CS(=O)(=O)NCC(N)=O, computed (gas phase, 298.15 K, ±2 kJ/mol)**

bond: radicals formed; bond dissociation enthalpy (kJ/mol)
- N-S: C[S](=O)=O + [NH]CC(N)=O; 306.6
- C-S: [CH3] + NC(=O)CN[S](=O)=O; 313.0
- C-C: [CH2]NS(C)(=O)=O + N[C]=O; 347.8
- C-N: CS([NH])(=O)=O + [CH2]C(N)=O; 357.0
- C-H: CS(=O)(=O)N[CH]C(N)=O + [H]; 360.2
- N-H: CS(=O)(=O)[N]CC(N)=O + [H]; 420.3
- C-N: CS(=O)(=O)NC[C]=O + [NH2]; 421.5
- C-H: [CH2]S(=O)(=O)NCC(N)=O + [H]; 434.4
- N-H: CS(=O)(=O)NCC([NH])=O + [H]; 474.5